Distorted molecules: calculated positions (Å), relaxed positions (Å), forces (meV/Å, ±9) and work on the way back, half of force times distance (meV); atoms in the order of the SMILES, hydrogens last

C[C@H](CC=O)OC(=O)CO:

{"atoms": ["C", "C", "C", "C", "O", "O", "C", "O", "C", "O", "H", "H", "H", "H", "H", "H", "H", "H", "H", "H"],
 "positions": [[1.394, -1.302, 1.163], [0.418, -0.244, 0.708], [-1.014, -0.526, 1.122], [-1.26, -0.34, 2.593], [-0.427, 0.029, 3.384], [0.492, -0.235, -0.743], [0.06, 0.866, -1.353], [-0.416, 1.828, -0.799], [0.235, 0.791, -2.849], [-0.28, 1.936, -3.467], [2.396, -1.068, 0.811], [1.077, -2.374, 0.731], [1.404, -1.341, 2.249], [0.712, 0.74, 1.065], [-1.304, -1.544, 0.848], [-1.699, 0.146, 0.601], [-2.29, -0.555, 2.925], [-0.271, -0.104, -3.214], [1.302, 0.675, -3.058], [-0.557, 2.524, -2.754]],
 "relaxed_positions": [[1.394, -1.302, 1.163], [0.418, -0.244, 0.708], [-1.014, -0.526, 1.122], [-1.26, -0.34, 2.593], [-0.427, 0.029, 3.384], [0.492, -0.235, -0.743], [0.06, 0.866, -1.353], [-0.416, 1.828, -0.799], [0.235, 0.791, -2.849], [-0.28, 1.936, -3.467], [2.396, -1.068, 0.811], [1.107, -2.276, 0.77], [1.404, -1.341, 2.249], [0.712, 0.74, 1.065], [-1.304, -1.544, 0.848], [-1.699, 0.146, 0.601], [-2.29, -0.555, 2.925], [-0.271, -0.104, -3.214], [1.302, 0.675, -3.058], [-0.557, 2.524, -2.754]],
 "forces": [[-627.0, -2064.0, -873.0], [-41.0, -153.0, -100.0], [-3.0, -16.0, 24.0], [-13.0, 2.0, -17.0], [10.0, 3.0, 6.0], [5.0, 13.0, 31.0], [0.0, -19.0, -18.0], [1.0, 17.0, 12.0], [12.0, -17.0, 1.0], [-7.0, 23.0, 9.0], [-37.0, -92.0, -37.0], [702.0, 2360.0, 954.0], [-27.0, -91.0, -5.0], [30.0, 18.0, 23.0], [11.0, 5.0, 0.0], [-11.0, 18.0, -6.0], [0.0, -4.0, 2.0], [1.0, 2.0, 7.0], [-8.0, 0.0, 2.0], [0.0, -6.0, -10.0]],
 "work": [[0.0], [0.0], [0.0], [0.0], [0.0], [0.0], [0.0], [0.0], [0.0], [0.0], [0.0], [145.0], [0.0], [0.0], [0.0], [0.0], [0.0], [0.0], [0.0], [0.0]]}

Sum of the work: 145 meV. Energy above the relaxed shape: 159 meV

O=C(CCc1ccccc1)O/N=C\Cl:

{"atoms": ["O", "C", "C", "C", "C", "C", "C", "C", "C", "C", "O", "N", "C", "Cl", "H", "H", "H", "H", "H", "H", "H", "H", "H", "H"],
 "positions": [[1.742, 1.628, 1.777], [0.996, 0.641, 1.758], [1.483, -0.779, 1.637], [1.866, -0.988, 0.258], [0.797, -0.722, -0.639], [-0.14, -1.668, -0.876], [-1.317, -1.46, -1.857], [-1.433, -0.278, -2.443], [-0.4, 0.673, -2.013], [0.556, 0.568, -1.49], [-0.3, 0.635, 1.911], [-0.776, 2.103, 2.027], [-2.054, 2.17, 1.588], [-2.932, 0.878, 1.051], [0.67, -1.349, 2.014], [2.303, -0.924, 2.425], [2.717, -0.419, 0.006], [2.091, -2.065, 0.132], [-0.133, -2.684, -0.438], [-2.054, -2.281, -2.004], [-2.111, 0.075, -2.978], [-0.626, 1.786, -2.589], [1.407, 1.158, -1.153], [-2.419, 3.245, 1.556]],
 "relaxed_positions": [[1.786, 1.602, 1.91], [1.043, 0.668, 1.881], [1.438, -0.775, 1.732], [1.871, -1.035, 0.278], [0.758, -0.755, -0.696], [-0.211, -1.721, -0.961], [-1.281, -1.443, -1.804], [-1.395, -0.188, -2.392], [-0.433, 0.782, -2.137], [0.638, 0.498, -1.294], [-0.328, 0.758, 1.894], [-0.773, 2.081, 1.957], [-1.982, 2.177, 1.584], [-2.985, 0.91, 1.016], [0.603, -1.419, 1.998], [2.27, -0.961, 2.408], [2.732, -0.405, 0.055], [2.19, -2.075, 0.196], [-0.128, -2.7, -0.504], [-2.022, -2.204, -2.003], [-2.226, 0.031, -3.048], [-0.513, 1.759, -2.592], [1.382, 1.258, -1.093], [-2.434, 3.156, 1.618]],
 "forces": [[-1561.0, -1876.0, -446.0], [3606.0, 1990.0, 1009.0], [732.0, 1331.0, 3712.0], [1637.0, -2524.0, -518.0], [-3463.0, 610.0, -3994.0], [-2628.0, -1106.0, -1684.0], [1220.0, -2149.0, 2034.0], [6618.0, -1123.0, 5685.0], [-24232.0, 7347.0, -17066.0], [24775.0, -5677.0, 17148.0], [-2570.0, 2519.0, 240.0], [-3000.0, -1275.0, -1338.0], [4333.0, 1589.0, 1477.0], [-899.0, -559.0, -479.0], [-686.0, -1081.0, -302.0], [-784.0, 336.0, -1382.0], [1180.0, 643.0, -142.0], [399.0, 520.0, 34.0], [255.0, 752.0, -10.0], [823.0, 602.0, 145.0], [-5899.0, 2427.0, -4719.0], [589.0, -2751.0, 1472.0], [-594.0, 1153.0, -991.0], [147.0, -1698.0, 114.0]],
 "work": [[-40.0], [174.0], [163.0], [58.0], [171.0], [194.0], [58.0], [220.0], [1858.0], [2895.0], [189.0], [56.0], [159.0], [23.0], [63.0], [18.0], [10.0], [18.0], [-5.0], [36.0], [451.0], [68.0], [35.0], [78.0]]}

Sum of the work: 6952 meV. Energy above the relaxed shape: 6348 meV

C[S@](=O)[C@@](N)(O)CF:

{"atoms": ["C", "S", "O", "C", "N", "O", "C", "F", "H", "H", "H", "H", "H", "H", "H", "H"],
 "positions": [[0.88, 0.495, 2.124], [-0.301, 1.138, 0.766], [-1.693, 0.806, 1.3], [-0.225, -0.208, -0.782], [1.174, -0.208, -0.794], [-0.807, -1.419, -0.024], [-1.107, 0.379, -1.822], [-0.156, 1.365, -2.289], [0.868, 0.745, 2.869], [1.749, 0.524, 1.316], [0.499, -0.613, 2.159], [1.534, -1.199, -0.22], [1.32, -0.69, -1.923], [-1.32, -1.171, 0.663], [-1.019, -0.404, -2.424], [-1.824, 0.677, -1.477]],
 "relaxed_positions": [[0.876, 0.376, 1.973], [-0.321, 1.072, 0.835], [-1.667, 0.705, 1.388], [-0.136, -0.207, -0.52], [1.239, -0.433, -0.803], [-0.795, -1.34, -0.045], [-0.89, 0.32, -1.727], [-0.219, 1.379, -2.304], [0.738, 0.913, 2.908], [1.878, 0.539, 1.585], [0.659, -0.681, 2.113], [1.573, -1.237, -0.291], [1.406, -0.569, -1.789], [-1.488, -1.002, 0.561], [-0.972, -0.485, -2.458], [-1.884, 0.651, -1.428]],
 "forces": [[152.0, -12250.0, -29423.0], [-2420.0, 120.0, 1668.0], [765.0, 440.0, -383.0], [-1212.0, -741.0, 8886.0], [2492.0, -6640.0, -4724.0], [4049.0, -125.0, -6390.0], [17807.0, -3353.0, -3760.0], [-2009.0, -70.0, -437.0], [-121.0, 10044.0, 24462.0], [-724.0, -29.0, 2925.0], [935.0, 1720.0, -119.0], [-1649.0, 3562.0, -1781.0], [443.0, 1825.0, 3552.0], [-2967.0, 2217.0, 3478.0], [-1249.0, -2784.0, -3877.0], [-14290.0, 6066.0, 5920.0]],
 "work": [[2950.0], [78.0], [-29.0], [1110.0], [849.0], [86.0], [1852.0], [66.0], [1329.0], [346.0], [19.0], [-37.0], [367.0], [259.0], [149.0], [495.0]]}

Sum of the work: 9891 meV. Energy above the relaxed shape: 9046 meV

C#CC(=O)CC(=C)C:

{"atoms": ["C", "C", "C", "O", "C", "C", "C", "C", "H", "H", "H", "H", "H", "H", "H", "H"],
 "positions": [[1.428, 1.679, 2.155], [1.595, 0.962, 1.382], [1.423, -0.096, 0.519], [2.44, -0.335, -0.339], [0.276, -1.002, 0.358], [-0.8, -0.349, -0.347], [-1.923, 0.319, 0.062], [-0.45, -0.291, -1.909], [1.392, 2.527, 2.973], [-0.265, -1.264, 1.324], [0.35, -2.054, 0.022], [-1.98, 0.167, 1.309], [-2.515, 0.818, -0.596], [0.506, 0.184, -2.081], [-0.549, -1.181, -2.399], [-1.26, 0.26, -2.422]],
 "relaxed_positions": [[1.441, 1.761, 2.245], [1.479, 0.87, 1.432], [1.505, -0.231, 0.477], [2.474, -0.435, -0.221], [0.237, -1.054, 0.391], [-0.776, -0.329, -0.461], [-1.838, 0.263, 0.087], [-0.493, -0.299, -1.932], [1.428, 2.554, 2.95], [-0.158, -1.212, 1.393], [0.505, -2.01, -0.059], [-2.015, 0.226, 1.153], [-2.554, 0.798, -0.521], [0.501, 0.105, -2.132], [-0.51, -1.31, -2.343], [-1.227, 0.304, -2.46]],
 "forces": [[-2557.0, 17327.0, 17778.0], [1450.0, -13461.0, -13571.0], [6345.0, -3369.0, -6160.0], [-4117.0, 1114.0, 3556.0], [-2851.0, -1978.0, 4030.0], [-1736.0, 2301.0, -5001.0], [4420.0, -3777.0, 5598.0], [-1906.0, 2749.0, 2037.0], [-7.0, -2481.0, -2336.0], [1150.0, 760.0, -43.0], [1340.0, 932.0, -625.0], [-779.0, 1077.0, -3518.0], [-1875.0, 1326.0, -1236.0], [157.0, -87.0, -87.0], [459.0, -2863.0, -761.0], [509.0, 429.0, 337.0]],
 "work": [[1494.0], [196.0], [617.0], [84.0], [174.0], [287.0], [364.0], [7.0], [-7.0], [80.0], [150.0], [320.0], [-23.0], [5.0], [172.0], [11.0]]}

Sum of the work: 3930 meV. Energy above the relaxed shape: 4004 meV

COC(=O)[C@H](O)CC(=O)Cc1cccs1:

{"atoms": ["C", "O", "C", "O", "C", "O", "C", "C", "O", "C", "C", "C", "C", "C", "S", "H", "H", "H", "H", "H", "H", "H", "H", "H", "H", "H", "H"],
 "positions": [[-0.635, 4.372, 0.063], [-0.681, 3.101, -0.602], [-1.632, 2.287, -0.16], [-2.479, 2.582, 0.648], [-1.593, 0.926, -0.831], [-2.61, 0.12, -0.291], [-0.248, 0.226, -0.658], [0.013, 0.009, 0.821], [0.133, 0.955, 1.568], [0.071, -1.42, 1.325], [1.119, -2.229, 0.626], [0.946, -3.274, -0.238], [2.172, -3.788, -0.743], [3.256, -3.116, -0.257], [2.792, -1.864, 0.816], [-1.578, 4.897, -0.063], [0.177, 4.915, -0.407], [-0.44, 4.22, 1.12], [-1.767, 1.09, -1.899], [-3.121, 0.696, 0.294], [0.546, 0.845, -1.07], [-0.275, -0.72, -1.195], [-0.904, -1.869, 1.121], [0.227, -1.389, 2.402], [-0.029, -3.662, -0.495], [2.246, -4.617, -1.431], [4.401, -3.311, -0.485]],
 "relaxed_positions": [[-0.635, 4.372, 0.063], [-0.681, 3.101, -0.602], [-1.632, 2.287, -0.16], [-2.479, 2.582, 0.648], [-1.593, 0.926, -0.831], [-2.61, 0.12, -0.291], [-0.248, 0.226, -0.658], [0.013, 0.009, 0.821], [0.133, 0.955, 1.568], [0.071, -1.42, 1.325], [1.119, -2.229, 0.626], [0.946, -3.274, -0.238], [2.172, -3.788, -0.743], [3.256, -3.116, -0.257], [2.792, -1.864, 0.816], [-1.578, 4.897, -0.063], [0.177, 4.915, -0.407], [-0.44, 4.22, 1.12], [-1.767, 1.09, -1.899], [-3.121, 0.696, 0.294], [0.546, 0.845, -1.07], [-0.275, -0.72, -1.195], [-0.904, -1.869, 1.121], [0.227, -1.389, 2.402], [-0.029, -3.662, -0.495], [2.246, -4.617, -1.431], [4.297, -3.293, -0.464]],
 "forces": [[9.0, 27.0, -39.0], [-20.0, -30.0, 6.0], [-19.0, 20.0, 20.0], [31.0, -11.0, -28.0], [32.0, 2.0, -13.0], [-7.0, -21.0, -10.0], [-25.0, -1.0, 5.0], [-1.0, 14.0, 11.0], [-5.0, -27.0, -14.0], [5.0, 23.0, 8.0], [0.0, 17.0, 17.0], [9.0, -6.0, 2.0], [77.0, -59.0, -65.0], [2622.0, -440.0, -515.0], [60.0, 2.0, -7.0], [8.0, -2.0, 1.0], [-17.0, -7.0, 17.0], [7.0, -2.0, 24.0], [3.0, 4.0, 2.0], [-12.0, 11.0, 18.0], [10.0, 3.0, -2.0], [3.0, 5.0, 5.0], [-2.0, -2.0, 3.0], [0.0, -4.0, -11.0], [6.0, -2.0, -1.0], [-5.0, 12.0, 12.0], [-2771.0, 474.0, 553.0]],
 "work": [[0.0], [0.0], [0.0], [0.0], [0.0], [0.0], [0.0], [0.0], [0.0], [0.0], [0.0], [0.0], [0.0], [0.0], [0.0], [0.0], [0.0], [0.0], [0.0], [0.0], [0.0], [0.0], [0.0], [0.0], [0.0], [0.0], [154.0]]}

Sum of the work: 154 meV. Energy above the relaxed shape: 169 meV

NCC(=O)C(=O)CC(=O)O:

{"atoms": ["N", "C", "C", "O", "C", "O", "C", "C", "O", "O", "H", "H", "H", "H", "H", "H", "H"],
 "positions": [[-1.85, 2.582, -0.151], [-1.317, 1.516, -0.702], [-0.847, 0.212, 0.085], [-1.046, 0.204, 1.265], [-0.372, -1.084, -0.591], [-0.722, -1.336, -1.781], [0.518, -1.835, -0.062], [1.761, -0.964, 0.685], [2.077, 0.269, -0.206], [2.924, -1.695, 1.213], [-1.18, 3.0, 0.529], [-2.634, 2.305, 0.434], [-2.303, 0.986, -1.204], [-0.557, 1.669, -1.508], [0.921, -2.688, -0.493], [0.149, -2.217, 1.088], [3.341, -0.827, 1.112]],
 "relaxed_positions": [[-1.877, 2.531, -0.032], [-1.378, 1.389, -0.762], [-0.836, 0.265, 0.09], [-0.834, 0.269, 1.3], [-0.299, -0.965, -0.645], [-0.7, -1.241, -1.751], [0.702, -1.798, 0.114], [1.929, -0.971, 0.389], [2.108, 0.141, -0.037], [2.815, -1.623, 1.153], [-1.135, 2.929, 0.529], [-2.586, 2.234, 0.625], [-2.156, 0.973, -1.403], [-0.578, 1.695, -1.439], [0.973, -2.674, -0.472], [0.282, -2.122, 1.066], [3.569, -1.03, 1.271]],
 "forces": [[-418.0, 4287.0, 4584.0], [46.0, -7670.0, -5481.0], [-964.0, 1740.0, -254.0], [136.0, -531.0, 1669.0], [-6316.0, 5916.0, -8142.0], [-107.0, 707.0, 2332.0], [7208.0, -4262.0, 12225.0], [2325.0, 2104.0, -7744.0], [-1462.0, -6111.0, 5815.0], [-4463.0, 3154.0, -1198.0], [-680.0, 25.0, -685.0], [-1.0, 273.0, -118.0], [2517.0, 797.0, 198.0], [-752.0, 193.0, 512.0], [712.0, -1120.0, -1239.0], [136.0, 543.0, -2860.0], [2083.0, -48.0, 388.0]],
 "work": [[169.0], [650.0], [40.0], [26.0], [341.0], [67.0], [1660.0], [1334.0], [860.0], [393.0], [-16.0], [-21.0], [160.0], [28.0], [-2.0], [66.0], [273.0]]}

Sum of the work: 6029 meV. Energy above the relaxed shape: 6994 meV